Enthalpies of homolysis, calculated (isolated molecules, 298.15 K, machine-learned potential, ±0.6 kcal/mol)

NCc1ccc2c(C(N)=O)c[nH]c2c1:

| bond | radicals formed | enthalpy of homolysis (kcal/mol) |
| --- | --- | --- |
| C-N | [NH2] + [CH2]c1ccc2c(C(N)=O)c[nH]c2c1 | 72.9 |
| C-H | N[CH]c1ccc2c(C(N)=O)c[nH]c2c1 + [H] | 80.2 |
| N-H | NCc1ccc2c(c1)[N]C=C2C(N)=O + [H] | 92.6 |
| C-C | [CH2]N + NC(=O)c1c[nH]c2c[c]ccc12 | 95.9 |
| C-N | NCc1ccc2c([C]=O)c[nH]c2c1 + [NH2] | 96.2 |
| N-H | [NH]Cc1ccc2c(C(N)=O)c[nH]c2c1 + [H] | 100.6 |
| N-H | [NH]C(=O)c1c[nH]c2cc(CN)ccc12 + [H] | 108.5 |
| C-C | NCc1ccc2[c]c[nH]c2c1 + N[C]=O | 109.6 |
| C-H | NCc1c[c]c2c(C(N)=O)c[nH]c2c1 + [H] | 111.0 |
| C-H | NCc1[c]cc2c(C(N)=O)c[nH]c2c1 + [H] | 112.9 |
| C-H | NCc1[c]c2[nH]cc(C(N)=O)c2cc1 + [H] | 113.8 |
| C-H | NCc1ccc2c(C(N)=O)[c][nH]c2c1 + [H] | 118.5 |

CC(C)(C)CC(=O)OCC#N:

| bond | radicals formed | enthalpy of homolysis (kcal/mol) |
| --- | --- | --- |
| C-O | CC(C)(C)CC([O])=O + [CH2]C#N | 76.5 |
| C-C | C[C](C)C + [CH2]C(=O)OCC#N | 83.7 |
| C-C | [CH3] + C[C](C)CC(=O)OCC#N | 87.1 |
| C-H | CC(C)(C)CC(=O)O[CH]C#N + [H] | 90.7 |
| C-H | CC(C)(C)[CH]C(=O)OCC#N + [H] | 95.0 |
| C-C | [CH2]C(C)(C)C + N#CCO[C]=O | 96.6 |
| C-O | CC(C)(C)C[C]=O + N#CC[O] | 100.3 |
| C-H | [CH2]C(C)(C)CC(=O)OCC#N + [H] | 102.9 |
| C-C | [CH2]OC(=O)CC(C)(C)C + [C]#N | 114.8 |

PCBr:

| bond | radicals formed | enthalpy of homolysis (kcal/mol) |
| --- | --- | --- |
| C-Br | [CH2]P + [Br] | 65.4 |
| C-P | [PH2] + [CH2]Br | 69.5 |
| P-H | [PH]CBr + [H] | 81.5 |
| C-H | P[CH]Br + [H] | 95.8 |

COC(=O)c1cccc(C(=O)CC(N)=O)c1:

| bond | radicals formed | enthalpy of homolysis (kcal/mol) |
| --- | --- | --- |
| C-C | COC(=O)c1cccc([C]=O)c1 + [CH2]C(N)=O | 81.7 |
| C-C | [CH2]C(=O)c1cccc(C(=O)OC)c1 + N[C]=O | 81.9 |
| C-O | [CH3] + NC(=O)CC(=O)c1cccc(C([O])=O)c1 | 88.4 |
| C-H | COC(=O)c1cccc(C(=O)[CH]C(N)=O)c1 + [H] | 91.2 |
| C-C | COC(=O)c1c[c]ccc1 + NC(=O)C[C]=O | 99.2 |
| C-H | [CH2]OC(=O)c1cccc(C(=O)CC(N)=O)c1 + [H] | 99.3 |
| C-N | COC(=O)c1cccc(C(=O)C[C]=O)c1 + [NH2] | 101.0 |
| C-O | C[O] + NC(=O)CC(=O)c1cccc([C]=O)c1 | 101.1 |
| C-C | CO[C]=O + NC(=O)CC(=O)c1c[c]ccc1 | 107.5 |
| C-H | COC(=O)c1cc[c]c(C(=O)CC(N)=O)c1 + [H] | 112.4 |
| C-H | COC(=O)c1[c]c(C(=O)CC(N)=O)ccc1 + [H] | 112.8 |
| C-H | COC(=O)c1c[c]cc(C(=O)CC(N)=O)c1 + [H] | 113.2 |
| N-H | COC(=O)c1cccc(C(=O)CC([NH])=O)c1 + [H] | 113.7 |
| C-H | COC(=O)c1[c]ccc(C(=O)CC(N)=O)c1 + [H] | 114.3 |